# Enthalpies of isomers, computed (gas phase, 298.15 K)

## C10H13BO3 (±1 kJ/mol)

isomer,relative enthalpy (kJ/mol)
OCC/C=C/c1cccc(B(O)O)c1,0
OCC/C=C\c1cccc(B(O)O)c1,5

## C6H8OSSi (±1.7 kJ/mol)

isomer,relative enthalpy (kJ/mol)
O=C[SiH2]Cc1cccs1,0
[SiH3]CC(=S)c1ccco1,28

## C15H18N4SSi (±4 kJ/mol)

isomer,relative enthalpy (kJ/mol)
C[Si](C)(C)c1nc(CNc2cccc3cnccc23)ns1,0
C[Si](C)(C)Nc1ccc2nncc(Sc3ccc[nH]3)c2c1,43
C[C@H]1c2c(Nc3cnsc3)ccnc2[C@@H]1[Si](C)(C)CC#N,138

## C4H8O4S (±0.8 kJ/mol)

isomer,relative enthalpy (kJ/mol)
O=C(O)C[C@H](O)[C@@H](O)S,0
O=C(O)C[C@H](O)[C@H](O)S,0

## C13H18N2 (±1 kJ/mol)

isomer,relative enthalpy (kJ/mol)
C(=C\[C@H]1CCCCNC1)/c1ccccn1,0
C(=C/[C@H]1CCCCNC1)/c1ccccn1,3

## C5H12FN3 (±1.7 kJ/mol)

isomer,relative enthalpy (kJ/mol)
NCN[C@]1(F)CCNC1,0
NCN1CCN(F)CC1,193

## C6H10N2O2 (±1.9 kJ/mol)

isomer,relative enthalpy (kJ/mol)
CC(C)[C@H]1NC(=O)NC1=O,0
C#CCCNC(=O)[C@H](N)O,252
OCCCCc1ncon1,258
CCOc1c[nH]nc1OC,299
CC#CN(C(=O)O)N(C)C,368
CN(C)CC#CC[N+](=O)[O-],623

## C14H17F (±1 kJ/mol)

isomer,relative enthalpy (kJ/mol)
C=CC[C@H]1CC[C@@H](c2ccc(F)cc2)C1,0
C=CC[C@H]1CC[C@H](c2ccc(F)cc2)C1,1